**Enthalpies of isomers (computed, gas phase, 298.15 K, machine-learned potential, ±0.2 kcal/mol)**

C8H15N

| isomer | relative enthalpy (kcal/mol) |
| --- | --- |
| CN(C)[C@]12CC[C@@H]1CC2 | 50.1 |
| CN(C)[C@]12CC[C@H]1CC2 | 0.0 |

C10H16O2Si

| isomer | relative enthalpy (kcal/mol) |
| --- | --- |
| CC#C[C@@H]1C(=O)OC[C@@H]1[Si](C)(C)C | 0.5 |
| CC#C[C@@H]1C(=O)OC[C@H]1[Si](C)(C)C | 0.0 |